Enthalpies of isomers, calculated (isolated molecules, 298.15 K, ±0.3 kcal/mol):

**C13H22ClN3O4S**

| isomer | ΔH relative to the lowest isomer listed (kcal/mol) |
| --- | --- |
| CC(=O)N[C@H]1CN[C@@](Cl)(NO)[C@H]1CS[C@H]1CCC[C@@H](C=O)O1 | 10.1 |
| CC(=O)N[C@H]1CN[C@](Cl)(NO)[C@H]1CS[C@H]1CCC[C@H](C=O)O1 | 0.0 |
| CC(=O)N[C@H]1CN[C@](Cl)(NO)[C@@H]1CS[C@H]1CCC[C@@H](C=O)O1 | 5.4 |
| CC(=O)N[C@H]1CN[C@](Cl)(NO)[C@@H]1CS[C@@H]1CCC[C@@H](C=O)O1 | 2.6 |

**C7H11NO3**

| isomer | ΔH relative to the lowest isomer listed (kcal/mol) |
| --- | --- |
| CC[C@H](O)/C=C\C(=O)C(N)=O | 0.9 |
| CC[C@H](O)/C=C/C(=O)C(N)=O | 0.0 |